**Computed geometry and vibrations (gas phase, Å, at the energy minimum)**

N#C[SiH2]OC[C@@H]1CO1, C4H7NO2Si

Vibrational wavenumbers, cm⁻¹: 35, 75, 106, 130, 248, 253, 262, 390, 414, 526, 593, 678, 736, 786, 801, 879, 909, 950, 990, 992, 1102, 1134, 1167, 1169, 1198, 1282, 1310, 1383, 1467, 1509, 1534, 2236, 2311, 2314, 3041, 3109, 3121, 3153, 3220
Zero-point energy: 67.9 kcal/mol
Entropy at 298.15 K (vibrations below 60 cm^-1 counted as 60): 394.3 J/(mol K)
Rotational constants (GHz): 2.492, 1.331, 1.066

15
C4H7NO2Si
N 2.633 0.602 -1.755
C 2.003 1.074 -0.904
Si 0.997 1.745 0.505
O 0.550 0.489 1.441
C 0.125 -0.773 0.946
C -1.213 -0.661 0.287
C -1.445 -1.275 -1.019
O -1.189 0.128 -0.909
H 1.874 2.590 1.319
H -0.109 2.515 -0.069
H 0.082 -1.453 1.795
H 0.854 -1.153 0.226
H -2.059 -0.454 0.932
H -2.454 -1.528 -1.314
H -0.650 -1.846 -1.481

N#C[SiH2]OCCO, C3H7NO2Si

Vibrational wavenumbers, cm⁻¹: 59, 95, 136, 155, 251, 279, 318, 353, 402, 533, 582, 673, 754, 769, 912, 925, 949, 974, 1088, 1106, 1185, 1245, 1299, 1332, 1409, 1452, 1509, 1513, 2232, 2306, 2310, 3031, 3044, 3086, 3115, 3842
Zero-point energy: 64.6 kcal/mol
Entropy at 298.15 K (vibrations below 60 cm^-1 counted as 60): 381.7 J/(mol K)
Rotational constants (GHz): 2.955, 1.882, 1.333

14
C3H7NO2Si
N 0.365 1.716 -2.547
C -0.366 1.044 -1.948
Si -1.479 -0.037 -0.915
O -0.642 -1.218 -0.184
C 0.146 -1.128 0.993
C 1.214 -0.076 0.857
O 0.539 1.171 0.761
H -2.219 0.843 -0.007
H -2.360 -0.708 -1.874
H -0.492 -0.886 1.845
H 0.593 -2.107 1.155
H 1.868 -0.096 1.731
H 1.809 -0.268 -0.038
H 1.025 1.752 0.171

N#C[SiH2]OCc1ccccc1, C8H9NOSi

Vibrational wavenumbers, cm⁻¹: 31, 50, 63, 82, 178, 201, 248, 322, 347, 407, 410, 491, 585, 598, 628, 673, 712, 743, 763, 796, 838, 864, 908, 941, 974, 993, 996, 1011, 1019, 1049, 1109, 1114, 1175, 1200, 1246, 1270, 1338, 1365, 1405, 1490, 1519, 1534, 1634, 1655, 2234, 2294, 2322, 3052, 3115, 3176, 3178, 3189, 3200, 3210
Zero-point energy: 94.3 kcal/mol
Entropy at 298.15 K (vibrations below 60 cm^-1 counted as 60): 436.7 J/(mol K)
Rotational constants (GHz): 1.632, 0.674, 0.567

20
C8H9NOSi
N 1.790 0.556 3.377
C 2.086 0.248 2.299
Si 2.500 -0.187 0.539
O 2.044 1.044 -0.415
C 0.740 1.641 -0.390
C -0.350 0.610 -0.439
C -1.070 0.282 0.707
C -2.042 -0.714 0.666
C -2.294 -1.389 -0.521
C -1.577 -1.067 -1.671
C -0.611 -0.071 -1.629
H 1.816 -1.457 0.269
H 3.954 -0.307 0.430
H 0.648 2.249 0.511
H 0.698 2.295 -1.258
H -0.865 0.801 1.635
H -2.595 -0.962 1.560
H -3.047 -2.164 -0.553
H -1.775 -1.588 -2.597
H -0.050 0.180 -2.520

N#C[SiH2]OCc1ccco1, C6H7NO2Si

Vibrational wavenumbers, cm⁻¹: 32, 53, 82, 114, 166, 207, 257, 312, 362, 434, 591, 606, 640, 668, 752, 760, 773, 785, 838, 887, 899, 915, 936, 963, 985, 1036, 1106, 1125, 1183, 1247, 1260, 1314, 1401, 1427, 1503, 1544, 1648, 2234, 2289, 2323, 3054, 3133, 3260, 3272, 3297
Zero-point energy: 75.3 kcal/mol
Entropy at 298.15 K (vibrations below 60 cm^-1 counted as 60): 419.3 J/(mol K)
Rotational constants (GHz): 1.745, 1.048, 0.772

17
C6H7NO2Si
N 1.399 -1.959 -1.678
C 0.359 -1.971 -1.166
Si -1.297 -2.010 -0.329
O -1.998 -0.546 -0.345
C -1.620 0.579 0.454
C -0.181 0.905 0.352
C 0.529 1.814 -0.360
C 1.909 1.563 -0.074
C 1.928 0.517 0.785
O 0.665 0.103 1.067
H -2.151 -2.899 -1.117
H -1.054 -2.511 1.030
H -1.884 0.378 1.494
H -2.207 1.422 0.099
H 0.119 2.563 -1.014
H 2.765 2.085 -0.461
H 2.719 -0.031 1.262